Conformers (computed, gas phase, atoms numbered as in the SMILES, hydrogens last, from a machine-learned potential, ±0.1 kcal/mol)

O=C(Nc1cnn[nH]1)[C@H]1C[C@H]2CCSC[C@H]2[C@H]2CCCC[C@@H]21:

conformer: shape | relative energy (kcal/mol)
- 1: O1-C2-N3-C4 -1°; C2-N3-C4-C5 -179°; O1-C2-C9-C10 -63°; C2 on C9 equatorial; C12 on C11 equatorial; C15 on C16 axial; C18 on C17 equatorial; C21 on C22 equatorial; C10 on C11 axial; C17 on C16 equatorial; C16 on C17 equatorial; C9 on C22 equatorial; hydrogen bond N8-H···O1 2.08 Å | 0.00
- 2: O1-C2-N3-C4 0°; C2-N3-C4-C5 180°; O1-C2-C9-C10 -65°; hydrogen bond N8-H···O1 2.08 Å | 4.39
- 3: O1-C2-N3-C4 -2°; C2-N3-C4-C5 -177°; O1-C2-C9-C10 -58°; hydrogen bond N8-H···O1 2.09 Å | 4.43
- 4: O1-C2-N3-C4 1°; C2-N3-C4-C5 180°; O1-C2-C9-C10 112°; hydrogen bond N8-H···O1 2.09 Å | 5.61

O=C(Nc1cnn[nH]1)[C@H]1C[C@H]2CCSC[C@@H]2[C@H]2CCCC[C@@H]21:

- 1: O1-C2-N3-C4 -1°; C2-N3-C4-C5 -179°; O1-C2-C9-C10 -63°; C2 on C9 equatorial; C12 on C11 equatorial; C15 on C16 equatorial; C18 on C17 equatorial; C21 on C22 equatorial; C10 on C11 equatorial; C17 on C16 equatorial; C16 on C17 equatorial; C9 on C22 equatorial; hydrogen bond N8-H···O1 2.08 Å | 0.00
- 2: O1-C2-N3-C4 -2°; C2-N3-C4-C5 1°; O1-C2-C9-C10 -61°; C2 on C9 equatorial; C12 on C11 equatorial; C15 on C16 equatorial; C18 on C17 equatorial; C21 on C22 equatorial; C10 on C11 equatorial; C17 on C16 equatorial; C16 on C17 equatorial; C9 on C22 equatorial | 5.44
- 3: O1-C2-N3-C4 1°; C2-N3-C4-C5 1°; O1-C2-C9-C10 115°; C2 on C9 equatorial; C12 on C11 equatorial; C15 on C16 equatorial; C18 on C17 equatorial; C21 on C22 equatorial; C10 on C11 equatorial; C17 on C16 equatorial; C16 on C17 equatorial; C9 on C22 equatorial | 6.52

O=C(Nc1cnn[nH]1)[C@H]1C[C@@H]2CCSC[C@H]2[C@H]2CCCC[C@H]21:

- 1: O1-C2-N3-C4 -1°; C2-N3-C4-C5 -179°; O1-C2-C9-C10 -25°; hydrogen bond N8-H···O1 2.09 Å | 0.00
- 2: O1-C2-N3-C4 -1°; C2-N3-C4-C5 -180°; O1-C2-C9-C10 -172°; hydrogen bond N8-H···O1 2.07 Å | 0.27
- 3: O1-C2-N3-C4 0°; C2-N3-C4-C5 179°; O1-C2-C9-C10 -169°; hydrogen bond N8-H···O1 2.07 Å | 4.02

O=C(Nc1cnn[nH]1)[C@H]1CC[C@H]2CCNC[C@H]2C1:

- 1: O1-C2-N3-C4 -1°; C2-N3-C4-C5 -180°; O1-C2-C9-C10 67°; C2 on C9 equatorial; C13 on C12 axial; C16 on C17 equatorial; C11 on C12 equatorial; C18 on C17 axial; hydrogen bond N8-H···O1 2.08 Å | 0.00
- 2: O1-C2-N3-C4 -1°; C2-N3-C4-C5 -179°; O1-C2-C9-C10 -54°; C2 on C9 equatorial; C13 on C12 axial; C16 on C17 equatorial; C11 on C12 equatorial; C18 on C17 axial; hydrogen bond N8-H···O1 2.08 Å | 0.10
- 3: O1-C2-N3-C4 -3°; C2-N3-C4-C5 -178°; O1-C2-C9-C10 -44°; C2 on C9 equatorial; C13 on C12 axial; C16 on C17 equatorial; C11 on C12 equatorial; C18 on C17 axial; hydrogen bond N8-H···O1 2.08 Å | 0.12
- 4: O1-C2-N3-C4 -2°; C2-N3-C4-C5 -177°; O1-C2-C9-C10 -38°; C2 on C9 equatorial; C13 on C12 axial; C16 on C17 equatorial; C11 on C12 equatorial; C18 on C17 axial; hydrogen bond N8-H···O1 2.08 Å | 0.15
- 5: O1-C2-N3-C4 -3°; C2-N3-C4-C5 -1°; O1-C2-C9-C10 -45°; C2 on C9 equatorial; C13 on C12 axial; C16 on C17 equatorial; C11 on C12 equatorial; C18 on C17 axial | 5.66

O=C(Nc1cnn[nH]1)[C@H]1CC[C@H]2CCNC[C@@H]2C1:

- 1: O1-C2-N3-C4 2°; C2-N3-C4-C5 179°; O1-C2-C9-C10 -74°; hydrogen bond N8-H···O1 2.08 Å | 0.00
- 2: O1-C2-N3-C4 1°; C2-N3-C4-C5 179°; O1-C2-C9-C10 162°; hydrogen bond N8-H···O1 2.08 Å | 0.65
- 3: O1-C2-N3-C4 1°; C2-N3-C4-C5 179°; O1-C2-C9-C10 -71°; hydrogen bond N8-H···O1 2.09 Å | 0.69
- 4: O1-C2-N3-C4 1°; C2-N3-C4-C5 180°; O1-C2-C9-C10 -70°; hydrogen bond N8-H···O1 2.07 Å | 5.96

O=C(Nc1cnn[nH]1)[C@H]1CC[C@@H]2CCNC[C@@H]2C1:

- 1: O1-C2-N3-C4 0°; C2-N3-C4-C5 180°; O1-C2-C9-C10 -63°; C2 on C9 equatorial; C13 on C12 equatorial; C16 on C17 axial; C11 on C12 axial; C18 on C17 equatorial; hydrogen bond N8-H···O1 2.08 Å | 0.00
- 2: O1-C2-N3-C4 0°; C2-N3-C4-C5 -180°; O1-C2-C9-C10 117°; C2 on C9 equatorial; C13 on C12 equatorial; C16 on C17 axial; C11 on C12 axial; C18 on C17 equatorial; hydrogen bond N8-H···O1 2.09 Å | 1.10
- 3: O1-C2-N3-C4 -1°; C2-N3-C4-C5 -179°; O1-C2-C9-C10 -42°; hydrogen bond N8-H···O1 2.08 Å | 5.58
- 4: O1-C2-N3-C4 2°; C2-N3-C4-C5 177°; O1-C2-C9-C10 -105°; hydrogen bond N8-H···O1 2.09 Å | 5.61
- 5: O1-C2-N3-C4 1°; C2-N3-C4-C5 1°; O1-C2-C9-C10 166°; C2 on C9 equatorial; C13 on C12 equatorial; C16 on C17 axial; C11 on C12 axial; C18 on C17 equatorial | 6.14